Conformers of CCC(=O)C[C@@H](O)S(C)(=O)=O, calculated (isolated molecules, atoms numbered as in the SMILES, hydrogens last, from a machine-learned potential, ±0.4 kJ/mol):

{"conformer": "1", "shape": "C1-C2-C3-O4 -2°; C2-C3-C5-C6 -132°; C3-C5-C6-O7 -50°; C5-C6-O7-H20 30°; C5-C6-S8-C9 -171°; hydrogen bond O7-H···O4 1.83 Å", "relative_energy_kj_per_mol": 0.0}
{"conformer": "2", "shape": "C1-C2-C3-O4 115°; C2-C3-C5-C6 -134°; C3-C5-C6-O7 -50°; C5-C6-O7-H20 29°; C5-C6-S8-C9 -171°; hydrogen bond O7-H···O4 1.82 Å", "relative_energy_kj_per_mol": 6.0}
{"conformer": "3", "shape": "C1-C2-C3-O4 2°; C2-C3-C5-C6 -147°; C3-C5-C6-O7 -59°; C5-C6-O7-H20 41°; C5-C6-S8-C9 -121°; hydrogen bond O7-H···O4 1.88 Å", "relative_energy_kj_per_mol": 8.5}
{"conformer": "4", "shape": "C1-C2-C3-O4 -1°; C2-C3-C5-C6 139°; C3-C5-C6-O7 160°; C5-C6-O7-H20 72°; C5-C6-S8-C9 163°; hydrogen bond O7-H···O10 2.28 Å", "relative_energy_kj_per_mol": 8.9}
{"conformer": "5", "shape": "C1-C2-C3-O4 -5°; C2-C3-C5-C6 166°; C3-C5-C6-O7 62°; C5-C6-O7-H20 -57°; C5-C6-S8-C9 -173°; hydrogen bond O7-H···O4 2.00 Å", "relative_energy_kj_per_mol": 10.0}